Computed geometry (gas phase, Å, at the energy minimum):

CC(F)(F)[C@H](O)c1noc(NC(=O)CC(F)(F)F)n1, C8H8F5N3O3:

27
C8H8F5N3O3
H -0.512 -3.082 2.030
C -0.739 -2.645 1.061
H 1.394 1.738 0.117
C 0.315 -2.298 -1.258
F -0.565 1.251 1.814
H -1.036 -1.608 1.196
O -0.373 4.394 -0.296
H 1.675 3.383 0.763
H -0.280 -3.065 -1.751
C -0.424 -1.001 -1.361
N -1.623 -0.936 -1.858
C 0.491 -2.724 0.204
O 1.549 -2.233 -1.918
C 0.939 2.605 0.586
F 1.479 -1.950 0.750
F 0.969 -3.996 0.202
H 2.123 -1.655 -1.405
N -0.952 2.358 -1.028
H -1.729 2.820 -1.476
C -0.152 3.210 -0.268
F 1.380 1.628 2.664
C 0.406 2.168 1.932
H -1.553 -3.197 0.597
C -0.860 1.010 -1.213
F -0.103 3.189 2.621
O -1.935 0.439 -1.755
N 0.113 0.196 -0.950

Rotational constants (GHz): 0.585, 0.255, 0.205

Nc1ccc(CC=C=CCC(=O)O)cc1, C12H13NO2:

28
C12H13NO2
C -2.169 -0.837 0.808
H -1.121 0.714 3.466
O 1.002 1.787 1.658
C -0.312 0.704 -1.847
C -0.921 0.608 2.398
C 0.364 -1.414 -0.972
H 2.341 -1.506 -0.145
H -1.377 1.441 1.872
H -1.063 1.340 -2.299
C -2.039 -1.113 -1.660
H 0.146 -2.446 -0.730
O 1.321 -0.264 2.503
C -1.447 -0.710 1.892
C -0.627 -0.619 -1.544
H 3.404 1.802 -0.942
H -1.129 -1.598 2.424
C -2.784 -0.982 -0.339
H -2.062 -2.158 -1.979
H -2.577 -0.541 -2.418
H 1.138 2.282 -1.732
H -3.867 -1.019 -0.369
C 1.608 -0.889 -0.648
C 1.886 0.452 -0.893
H 1.929 1.658 1.385
N 3.054 1.049 -0.369
C 0.581 0.641 2.210
H 3.790 0.381 -0.194
C 0.930 1.238 -1.534

Rotational constants (GHz): 0.776, 0.640, 0.431

COCCCCCOC(C)=O, C8H16O3:

27
C8H16O3
H 1.592 3.881 -1.949
H -2.027 0.138 1.272
H -1.496 1.307 0.087
H 0.019 4.073 -1.193
H 1.298 -3.963 0.344
H -0.201 -4.492 -0.451
H 0.288 -0.638 1.619
H 1.272 -0.290 -0.588
C 1.088 4.026 -0.996
H -1.806 -2.814 -0.971
H -2.535 -0.581 -1.004
C -1.516 -0.705 -0.632
H 2.182 0.605 0.648
C -1.350 -2.154 -0.224
H 1.421 4.945 -0.528
H -0.852 -0.507 -1.476
C 0.227 -3.799 0.280
H 0.147 1.095 1.879
C 0.100 0.314 1.120
C 1.377 2.868 -0.086
H -0.227 -3.999 1.256
O 1.855 2.953 1.016
O 1.028 1.708 -0.665
C -1.289 0.312 0.485
H -1.852 -2.343 0.735
C 1.228 0.521 0.131
O 0.026 -2.461 -0.110

Rotational constants (GHz): 2.373, 0.465, 0.437

CN(C)C(=O)CF, C4H8FNO:

15
C4H8FNO
F -0.873 -2.287 0.178
H 0.906 -0.425 1.896
C 0.071 0.095 1.425
H 1.060 2.286 0.044
O -0.191 0.075 -2.174
H -0.062 1.057 1.921
H 1.545 1.297 -1.346
H 2.284 1.020 0.252
H -0.823 -0.498 1.571
H -1.641 -1.790 -1.616
C 1.369 1.290 -0.276
N 0.334 0.320 0.020
H -2.259 -0.880 -0.214
C -1.374 -1.317 -0.677
C -0.346 -0.244 -1.004

Rotational constants (GHz): 3.659, 2.309, 1.537

CO/C(CN)=N\CCl, C4H9ClN2O:

17
C4H9ClN2O
H 0.282 2.517 0.268
N -2.012 -0.466 -1.505
H -1.082 1.336 -1.072
C 1.587 -1.831 0.209
C -1.303 0.389 -0.579
N 0.363 -1.347 -0.364
C -0.017 -0.183 -0.025
C 0.288 1.884 1.154
H 1.023 2.259 1.856
H -2.159 -1.367 -1.067
H -1.962 0.631 0.258
H -0.695 1.891 1.621
H 1.662 -2.899 0.049
Cl 3.024 -1.123 -0.612
O 0.708 0.560 0.837
H -1.407 -0.666 -2.291
H 1.698 -1.586 1.262

Rotational constants (GHz): 2.316, 1.082, 0.820